**Isomers, calculated (gas phase, 298.15 K)**

C10H11FO (±0.01 eV)

isomer: relative enthalpy (eV)
- Cc1ccc(/C=C\[C@H](O)F)cc1: 0.082
- Cc1ccc(/C=C/[C@H](O)F)cc1: 0.000

C9H12N2O3 (±0.01 eV)

- CO/C(Cc1ccco1)=N\CC(N)=O: 0.132
- CO/C(Cc1ccco1)=N/CC(N)=O: 0.000

C13H14N2O (±0.011 eV)

- C=C[C@H](N)OC/C=C\c1ccc(C#N)cc1: 0.075
- C=C[C@H](N)OC/C=C/c1ccc(C#N)cc1: 0.000

C18H25NO (±0.013 eV)

- NC[C@H]1CCC[C@H]2C[C@@H](C(=O)c3ccccc3)C[C@H]2C1: 0.033
- NC[C@H]1CCC[C@@H]2C[C@H](C(=O)c3ccccc3)C[C@H]2C1: 0.023
- NC[C@H]1CCC[C@H]2C[C@H](C(=O)c3ccccc3)C[C@@H]2C1: 0.003
- NC[C@H]1CCC[C@H]2C[C@H](C(=O)c3ccccc3)C[C@H]2C1: 0.000

C10H6N2 (±0.02 eV)

- C#Cc1cccc2ccnnc12: 2.562
- C#Cc1ccnc2ccncc12: 1.613
- N#C/C=C/c1ccc(C#N)cc1: 0.774
- N#Cc1ccc2ccccc2n1: 0.001
- N#Cc1ccc2cnccc2c1: 0.000

C7H9BrS (±0.008 eV)

- CS[C@@H]1C=C[C@@H](Br)C=C1: 0.032
- CS[C@@H]1C=C[C@H](Br)C=C1: 0.000